## Computed geometry and vibrations (isolated molecules, Å, at the energy minimum)

### C=C[C@@H](S/C=C\c1ccncc1)c1ccncc1, C15H14N2S

Harmonic vibrations (cm^-1): 12, 23, 33, 45, 61, 82, 115, 158, 179, 191, 228, 265, 291, 369, 382, 385, 394, 404, 490, 544, 550, 571, 655, 672, 678, 688, 696, 748, 753, 759, 788, 831, 838, 874, 877, 879, 883, 942, 950, 968, 979, 982, 1002, 1004, 1008, 1009, 1012, 1091, 1092, 1104, 1117, 1146, 1194, 1209, 1226, 1239, 1247, 1249, 1257, 1286, 1308, 1321, 1366, 1374, 1399, 1443, 1444, 1461, 1528, 1530, 1590, 1612, 1639, 1645, 1646, 1683, 3070, 3144, 3156, 3168, 3172, 3173, 3174, 3177, 3177, 3192, 3193, 3196, 3212, 3240
Zero-point energy: 665 kJ/mol
Entropy at 298.15 K (vibrations below 60 cm^-1 counted as 60): 547.0 J/(mol K)
Rotational constants (GHz): 0.785, 0.170, 0.148

32
C=C[C@@H](S/C=C\c1ccncc1)c1ccncc1
C 3.20 -0.23 -1.70
C 2.30 -0.79 -0.89
C 1.78 -0.11 0.34
S -0.02 0.19 0.23
C -0.06 1.23 -1.17
C -1.14 1.69 -1.82
C -2.55 1.46 -1.55
C -3.48 1.72 -2.56
C -4.83 1.48 -2.34
N -5.32 1.01 -1.19
C -4.43 0.77 -0.22
C -3.06 0.97 -0.34
C 2.00 -0.94 1.58
C 2.80 -0.47 2.62
C 2.99 -1.27 3.74
N 2.45 -2.48 3.89
C 1.69 -2.93 2.89
C 1.43 -2.20 1.73
H 3.62 0.74 -1.49
H 3.55 -0.75 -2.58
H 1.89 -1.77 -1.11
H 2.27 0.85 0.47
H 0.92 1.49 -1.55
H -0.93 2.31 -2.69
H -3.15 2.11 -3.52
H -5.55 1.68 -3.12
H -4.84 0.41 0.71
H -2.43 0.78 0.51
H 3.26 0.50 2.57
H 3.61 -0.92 4.56
H 1.25 -3.91 3.02
H 0.79 -2.62 0.96

### C=C[C@@H]([SiH3])S/C=C\C(=O)O, C6H10O2SSi

Harmonic vibrations (cm^-1): 37, 55, 84, 93, 100, 138, 164, 200, 260, 281, 335, 358, 510, 527, 560, 593, 596, 646, 690, 706, 759, 790, 815, 834, 933, 943, 951, 957, 958, 961, 969, 1018, 1084, 1110, 1159, 1209, 1262, 1325, 1328, 1424, 1444, 1622, 1678, 1773, 2256, 2267, 2274, 3030, 3139, 3156, 3178, 3219, 3247, 3778
Zero-point energy: 382 kJ/mol
Entropy at 298.15 K (vibrations below 60 cm^-1 counted as 60): 464.4 J/(mol K)
Rotational constants (GHz): 2.101, 0.464, 0.411

20
C=C[C@@H]([SiH3])S/C=C\C(=O)O
C 0.69 0.29 -2.38
C 0.75 -0.94 -1.86
C 0.76 -1.29 -0.40
Si 2.48 -1.92 0.09
S 0.35 0.05 0.74
C -1.33 0.24 0.33
C -2.19 1.11 0.89
C -1.77 2.02 1.95
O -0.65 2.09 2.41
O -2.78 2.81 2.39
H 0.72 0.43 -3.45
H 0.61 1.17 -1.75
H 0.82 -1.79 -2.53
H 0.07 -2.13 -0.22
H 3.42 -0.78 0.10
H 2.43 -2.55 1.42
H 2.91 -2.90 -0.92
H -1.68 -0.41 -0.46
H -3.21 1.14 0.57
H -2.40 3.36 3.08

### C=C[C@@H]([SiH3])S/C=C/C(C)C, C8H16SSi

Harmonic vibrations (cm^-1): 26, 32, 55, 80, 98, 118, 163, 170, 217, 229, 241, 264, 288, 319, 384, 421, 440, 476, 562, 621, 636, 770, 822, 825, 843, 875, 927, 932, 933, 954, 961, 965, 966, 972, 984, 1018, 1127, 1132, 1136, 1160, 1203, 1246, 1254, 1312, 1320, 1346, 1361, 1400, 1419, 1454, 1494, 1496, 1508, 1516, 1666, 1674, 2256, 2263, 2267, 3029, 3030, 3035, 3042, 3101, 3106, 3117, 3120, 3129, 3142, 3147, 3152, 3239
Zero-point energy: 562 kJ/mol
Entropy at 298.15 K (vibrations below 60 cm^-1 counted as 60): 498.8 J/(mol K)
Rotational constants (GHz): 1.846, 0.378, 0.347

26
C=C[C@@H]([SiH3])S/C=C/C(C)C
C 2.25 1.25 2.23
C 0.94 1.31 2.48
C 0.05 0.11 2.52
Si -0.73 -0.09 4.23
S -1.31 0.25 1.31
C -0.40 0.25 -0.19
C -0.81 -0.39 -1.28
C -0.12 -0.31 -2.61
C 0.30 -1.71 -3.07
C -1.04 0.34 -3.64
H 2.75 0.31 2.03
H 2.86 2.15 2.23
H 0.47 2.27 2.66
H 0.62 -0.79 2.30
H 0.36 -0.26 5.21
H -1.50 1.12 4.55
H -1.61 -1.27 4.25
H 0.49 0.87 -0.20
H -1.70 -1.01 -1.23
H 0.77 0.30 -2.50
H 0.79 -1.66 -4.05
H -0.58 -2.35 -3.17
H 0.98 -2.17 -2.37
H -0.55 0.40 -4.61
H -1.32 1.34 -3.34
H -1.95 -0.25 -3.76

### C=C[C@@H]([SiH3])S/C=C/[C@H]1CO1, C7H12OSSi

Harmonic vibrations (cm^-1): 34, 50, 72, 89, 120, 130, 177, 184, 199, 242, 279, 378, 422, 439, 562, 576, 609, 639, 773, 789, 807, 837, 845, 904, 924, 933, 952, 960, 962, 964, 970, 1017, 1072, 1101, 1112, 1134, 1164, 1177, 1238, 1253, 1281, 1316, 1319, 1426, 1451, 1523, 1664, 1675, 2258, 2268, 2269, 3030, 3110, 3127, 3140, 3157, 3171, 3194, 3210, 3237
Zero-point energy: 442 kJ/mol
Entropy at 298.15 K (vibrations below 60 cm^-1 counted as 60): 471.1 J/(mol K)
Rotational constants (GHz): 1.938, 0.449, 0.396

22
C=C[C@@H]([SiH3])S/C=C/[C@H]1CO1
C 0.11 -2.13 1.64
C -0.77 -1.13 1.57
C -1.47 -0.72 0.31
Si -3.23 -1.41 0.31
S -1.59 1.07 0.13
C 0.04 1.57 -0.22
C 1.13 0.81 -0.38
C 2.45 1.39 -0.71
C 2.72 1.98 -2.03
O 2.50 2.80 -0.88
H 0.56 -2.42 2.58
H 0.41 -2.69 0.76
H -1.04 -0.59 2.46
H -0.97 -1.13 -0.57
H -3.13 -2.88 0.37
H -3.94 -0.98 -0.91
H -3.94 -0.91 1.50
H 0.13 2.64 -0.32
H 1.09 -0.27 -0.25
H 3.29 0.98 -0.17
H 1.92 2.01 -2.76
H 3.73 2.00 -2.41

### C=C[C@@H]([SiH3])S/C=C\OC, C6H12OSSi

Harmonic vibrations (cm^-1): 30, 59, 91, 96, 113, 134, 149, 182, 226, 252, 284, 361, 390, 472, 570, 618, 633, 684, 713, 756, 783, 838, 897, 919, 934, 954, 962, 967, 1010, 1017, 1128, 1138, 1156, 1183, 1208, 1256, 1294, 1318, 1383, 1449, 1481, 1505, 1513, 1673, 1675, 2254, 2260, 2263, 3023, 3074, 3094, 3140, 3151, 3154, 3158, 3209, 3236
Zero-point energy: 427 kJ/mol
Entropy at 298.15 K (vibrations below 60 cm^-1 counted as 60): 462.6 J/(mol K)
Rotational constants (GHz): 1.654, 0.773, 0.646

21
C=C[C@@H]([SiH3])S/C=C\OC
C -1.64 -0.70 0.93
C -0.45 -1.28 0.79
C 0.85 -0.55 0.86
Si 1.83 -1.13 2.36
S 1.89 -0.85 -0.60
C 0.81 -0.53 -1.94
C -0.02 0.51 -2.05
O -0.10 1.49 -1.12
C -1.17 2.39 -1.32
H -1.73 0.37 1.08
H -2.56 -1.27 0.90
H -0.39 -2.35 0.62
H 0.66 0.52 0.95
H 1.87 -2.61 2.37
H 3.20 -0.60 2.32
H 1.14 -0.65 3.58
H 0.82 -1.26 -2.74
H -0.69 0.60 -2.90
H -1.10 3.14 -0.54
H -1.10 2.87 -2.30
H -2.13 1.87 -1.24